**Reaction enthalpies from bond strengths (calculated, gas phase, 298.15 K, bond dissociation enthalpies in kcal/mol, ±0.5 kcal/mol)**

O=C(O)CC#CC[N+](=O)[O-] + hydrogen, [H][H] -> acetic acid, CC(=O)O + C#CC[N+](=O)[O-]
Broken: C-C in O=C(O)CC#CC[N+](=O)[O-] 120.8, H-H in hydrogen, [H][H] 104.1
Formed: C-H in acetic acid, CC(=O)O 98.6, C-H in C#CC[N+](=O)[O-] 134.4
ΔH = 224.9 - 233.0 = -8.1 kcal/mol

O=CCC#CCC(F)(F)F + water, O -> O=CCO + C#CCC(F)(F)F
Broken: C-C in O=CCC#CCC(F)(F)F 117.3, O-H in water, O 118.6
Formed: C-O in O=CCO 88.3, C-H in C#CCC(F)(F)F 134.1
ΔH = 235.9 - 222.4 = 13.5 kcal/mol

O=CCC#CCC=O + hydrogen fluoride, F -> O=CCC#CCF + formaldehyde, C=O
Broken: C-C in O=CCC#CCC=O 70.9, F-H in hydrogen fluoride, F 136.3
Formed: C-F in O=CCC#CCF 97.9, C-H in formaldehyde, C=O 88.1
ΔH = 207.2 - 186.0 = 21.2 kcal/mol

O=CCC#CCO + hydrogen chloride, Cl -> OCC#CCl + acetaldehyde, CC=O
Broken: C-C in O=CCC#CCO 116.4, Cl-H in hydrogen chloride, Cl 103.0
Formed: C-Cl in OCC#CCl 109.6, C-H in acetaldehyde, CC=O 95.3
ΔH = 219.4 - 204.9 = 14.5 kcal/mol